# Computed conformers (isolated molecules, atoms numbered as in the SMILES, hydrogens last, ±0.1 kcal/mol)

## CC(C)(C)c1ccc(C2CCC2)o1

conformer: shape | relative energy (kcal/mol)
1: C1-C2-C5-C6 120°; C7-C8-C9-C10 -128° | 0.00
2: C1-C2-C5-C6 4°; C7-C8-C9-C10 134° | 1.25
3: C1-C2-C5-C6 -121°; C7-C8-C9-C10 -110° | 1.27
4: C1-C2-C5-C6 -115°; C7-C8-C9-C10 -102° | 1.30
5: C1-C2-C5-C6 0°; C7-C8-C9-C10 -53° | 1.44

## C/N=C(/CN(C)C)[S@](C)=O

1: N2-C3-C4-N5 103°; C3-C4-N5-C6 156°; N2-C3-S8-C9 -87° | 0.00
2: N2-C3-C4-N5 -124°; C3-C4-N5-C6 76°; N2-C3-S8-C9 87° | 1.68
3: N2-C3-C4-N5 -95°; C3-C4-N5-C6 85°; N2-C3-S8-C9 -76° | 1.97
4: N2-C3-C4-N5 -78°; C3-C4-N5-C6 -64°; N2-C3-S8-C9 -81° | 2.66

## C/N=C(\CN(C)C)[S@](C)=O

1: N2-C3-C4-N5 102°; C3-C4-N5-C6 160°; N2-C3-S8-C9 -86° | 0.00
2: N2-C3-C4-N5 -68°; C3-C4-N5-C6 -64°; N2-C3-S8-C9 -72° | 0.36
3: N2-C3-C4-N5 -108°; C3-C4-N5-C6 -156°; N2-C3-S8-C9 -43° | 0.47
4: N2-C3-C4-N5 66°; C3-C4-N5-C6 -173°; N2-C3-S8-C9 -45° | 0.70
5: N2-C3-C4-N5 -91°; C3-C4-N5-C6 61°; N2-C3-S8-C9 -52° | 1.61